Conformers of CC(=O)[C@H](O)c1cccs1 (computed, gas phase, atoms numbered as in the SMILES, hydrogens last, from a machine-learned potential, ±0.004 eV)

conformer	shape	energy above the lowest (eV)
1	C1-C2-C4-O5 179°; C2-C4-O5-H15 3°; C2-C4-C6-C7 76°; hydrogen bond O5-H···O3 1.96 Å	0.000
2	C1-C2-C4-O5 -179°; C2-C4-O5-H15 2°; C2-C4-C6-C7 75°; hydrogen bond O5-H···O3 1.95 Å	0.002
3	C1-C2-C4-O5 28°; C2-C4-O5-H15 -173°; C2-C4-C6-C7 -90°	0.109
4	C1-C2-C4-O5 29°; C2-C4-O5-H15 -173°; C2-C4-C6-C7 94°	0.124
5	C1-C2-C4-O5 55°; C2-C4-O5-H15 70°; C2-C4-C6-C7 -71°	0.168